Reaction energies, computed (gas phase, 298.15 K, ±0.6 kcal/mol)

reaction: type | heat of reaction (kcal/mol)
O=CCC(C=O)CCO + C ⇌ CCCO + O=CCCC=O: exchange of groups with methane | 3.7